# Heats of reaction, computed (gas phase, 298.15 K, machine-learned potential, ±0.7 kcal/mol)

| reaction | ΔH (kcal/mol) | Gibbs energy of reaction (kcal/mol) |
| --- | --- | --- |
| CC(=O)NC(N)C(=O)OCC=O + CN ⇌ CN=CCOC(=O)C(N)NC(C)=O + O | -3.9 | -2.9 |
| CC(=O)NC(N)C(=O)OCC=O + C#N ⇌ CC(=O)NC(N)C(=O)OCC(O)C#N | -13.8 | -2.3 |
| CC(=O)NC(N)C(=O)OCC=O + O ⇌ CC(=O)NC(N)C(=O)OCC(O)O | -9.5 | 2.5 |
| CC(=O)NC(N)C(=O)OCC=O + CO ⇌ COC(O)COC(=O)C(N)NC(C)=O | -15.4 | -1.9 |
| CC(=O)NC(N)C(=O)OCC=O + O ⇌ CC(=O)NC(N)C(=O)O + O=CCO | -2.1 | -2.8 |
| CC(=O)NC(N)C(=O)OCC=O + ClCl ⇌ CC(=O)NC(N)C(=O)OC(Cl)C=O + Cl | -25.2 | -24.9 |
| CC(=O)NC(N)C(=O)OCC=O + O ⇌ CC(=O)O + NC(N)C(=O)OCC=O | 4.9 | 3.2 |
| CC(=O)NC(N)C(=O)OCC=O + [H][H] ⇌ CC(=O)NC(N)C(=O)OCCO | -22.0 | -12.8 |
| CC(=O)NC(N)C(=O)OCCc1ccccc1 + O[N+](=O)[O-] ⇌ CC(=O)NC(N)C(=O)OCCc1ccc([N+](=O)[O-])cc1 + O | -30.1 | -28.7 |
| CC(=O)NC(N)C(=O)OCCc1ccccc1 + ClCl ⇌ CC(=O)NC(N)C(=O)OCC(Cl)c1ccccc1 + Cl | -28.7 | -27.9 |
| CC(=O)NC(N)C(=O)OCCc1ccccc1 + O ⇌ CC(=O)O + NC(N)C(=O)OCCc1ccccc1 | 4.1 | 2.2 |
| CC(=O)NC(N)C(=O)OCCc1ccccc1 + ClCl ⇌ CC(=O)NC(N)C(=O)OCCc1ccccc1Cl + Cl | -30.5 | -29.3 |
| CC(=O)NC(N)C(=O)OCCc1ccccc1 + ClCl ⇌ CC(=O)NC(N)C(=O)OCCc1cccc(Cl)c1 + Cl | -29.7 | -28.9 |
| CC(=O)NC(N)C(=O)OCCc1ccccc1 + C ⇌ CC + NC(NC=O)C(=O)OCCc1ccccc1 | 8.6 | 8.0 |
| CC(=O)NC(N)C(=O)OCCc1ccccc1 + O[N+](=O)[O-] ⇌ CC(=O)NC(N)C(=O)OCCc1cccc([N+](=O)[O-])c1 + O | -30.9 | -29.3 |
| CC(=O)NC(N)C(=O)OCCc1ccccc1 + ClCl ⇌ CC(=O)NC(N)(Cl)C(=O)OCCc1ccccc1 + Cl | -32.5 | -31.9 |
| CC(=O)NC(N)C(=O)OCF + ClCl ⇌ CC(=O)NC(N)C(=O)OC(F)Cl + Cl | -27.4 | -26.6 |
| CC(=O)NC(N)C(=O)OCF + O ⇌ CC(=O)NC(N)C(=O)O + OCF | -3.4 | -3.8 |
| CC(=O)NC(N)C(=O)OCF + O ⇌ CC(=O)O + NC(N)C(=O)OCF | 4.4 | 2.9 |
| CC(=O)NC(N)C(=O)OCF + ClCl ⇌ CC(=O)NC(N)(Cl)C(=O)OCF + Cl | -26.6 | -25.9 |
| CC(=O)NC(N)C(=O)OCO + ClCl ⇌ NC(NC(=O)CCl)C(=O)OCO + Cl | -25.0 | -23.7 |
| CC(=O)NC(N)C(=O)OCO + O ⇌ CC(=O)O + NC(N)C(=O)OCO | 4.7 | 3.4 |
| CC(=O)NC(N)C(=O)OCO + ClCl ⇌ CC(=O)NC(N)C(=O)OC(O)Cl + Cl | -26.8 | -25.4 |
| CC(=O)NC(N)C(=O)OCO + C ⇌ CC(=O)NC(C)N + O=COCO | 7.3 | 5.0 |
| CC(=O)NC(N)C(=O)OCO + O ⇌ CC(=O)NC(N)C(=O)O + OCO | 0.5 | 0.2 |
| CC(=O)NC(N)C(=O)OCO ⇌ CC(=O)NC(N)C(=O)OC=O + [H][H] | 15.5 | 6.5 |
| CC(=O)NC(N)C(=O)OCO + C ⇌ CC + NC(NC=O)C(=O)OCO | 10.6 | 10.5 |
| CC(=O)NC(N)C(=O)OCOC(C)=O + O ⇌ CC(=O)NC(N)C(=O)O + CC(=O)OCO | -2.6 | -4.8 |
| CC(=O)NC(N)C(=O)OCOC(C)=O + C ⇌ CC(=O)NC(C)N + CC(=O)OCOC=O | 9.3 | 4.6 |
| CC(=O)NC(N)C(=O)OCOC(C)=O + O ⇌ CC(=O)O + CC(=O)OCOC(=O)C(N)N | 6.4 | 3.2 |
| CC(=O)NC(N)C(=O)OCOC(C)=O + ClCl ⇌ CC(=O)NC(N)C(=O)OC(Cl)OC(C)=O + Cl | -24.4 | -24.9 |
| CC(=O)NC(N)C(=O)OCOC(C)=O + ClCl ⇌ CC(=O)NC(N)(Cl)C(=O)OCOC(C)=O + Cl | -29.2 | -29.7 |
| CC(=O)NC(N)C(=O)OCOC(C)=O + O ⇌ CC(=O)NC(N)C(=O)OCO + CC(=O)O | 0.2 | -2.8 |
| CC(=O)NC(N)C(=O)OCS + O ⇌ CC(=O)NC(N)C(=O)O + OCS | 0.4 | -0.4 |
| CC(=O)NC(N)C(=O)OCS + O ⇌ CC(=O)O + NC(N)C(=O)OCS | 4.5 | 3.1 |
| CC(=O)NC(N)C(=O)OCS + ClCl ⇌ CC(=O)NC(N)C(=O)OC(S)Cl + Cl | -24.3 | -23.4 |
| CC(=O)NC(N)C(=O)OCS + ClCl ⇌ NC(NC(=O)CCl)C(=O)OCS + Cl | -24.4 | -23.2 |
| CC(=O)NC(N)C(=O)OC[N+](=O)[O-] + 3 [H][H] ⇌ CC(=O)NC(N)C(=O)OCN + 2 O | -111.9 | -109.1 |
| CC(=O)NC(N)C(=O)OC[N+](=O)[O-] + O ⇌ CC(=O)O + NC(N)C(=O)OC[N+](=O)[O-] | 3.9 | 2.3 |
| CC(=O)NC(N)C(=O)OC[N+](=O)[O-] + ClCl ⇌ CC(=O)NC(N)C(=O)OC(Cl)[N+](=O)[O-] + Cl | -21.7 | -21.2 |
| CC(=O)NC(N)C(=O)OC[N+](=O)[O-] + O ⇌ CC(=O)NC(N)C(=O)O + O=[N+]([O-])CO | -3.3 | -4.3 |
| CC(=O)NC(N)C(=O)OC[N+](=O)[O-] + ClCl ⇌ CC(=O)NC(N)(Cl)C(=O)OC[N+](=O)[O-] + Cl | -30.6 | -29.5 |
| CC(=O)NCOC(=O)C(C)N + ClCl ⇌ CC(=O)NC(Cl)OC(=O)C(C)N + Cl | -26.5 | -26.2 |
| CC(=O)NCOC(=O)C(C)N + C ⇌ CC + CC(N)C(=O)OCNC=O | 9.4 | 9.1 |
| CC(=O)NCOC(=O)C(C)N + O ⇌ CC(=O)O + CC(N)C(=O)OCN | 3.9 | 2.7 |
| CC(=O)NCOC(=O)C(C)N + ClCl ⇌ CC(N)C(=O)OCNC(=O)CCl + Cl | -25.0 | -23.7 |
| CC(=O)NCOC(=O)C(C)N + C ⇌ CC(=O)NCOC=O + CC(C)N | 9.2 | 7.2 |
| CC(=O)NCOC(=O)C(C)N + O ⇌ CC(=O)NCO + CC(N)C(=O)O | 2.8 | 1.1 |